# Reaction enthalpies from bond strengths (calculated, isolated molecules, 298.15 K, bond dissociation enthalpies in kJ/mol, machine-learned potential, ±2 kJ/mol)

C#Cc1cc(Br)no1 + hydrogen peroxide, OO → hydroxyacetylene, C#CO + Oc1cc(Br)no1
Broken: C-C in C#Cc1cc(Br)no1 602, O-O in hydrogen peroxide, OO 210
Formed: C-O in hydroxyacetylene, C#CO 512, C-O in Oc1cc(Br)no1 498
ΔH = 812 - 1010 = -198 kJ/mol

C#Cc1cc(C2CO2)no1 + hydrogen chloride, Cl → C#Cc1cc(Cl)no1 + ethylene oxide, C1CO1
Broken: C-C in C#Cc1cc(C2CO2)no1 478, Cl-H in hydrogen chloride, Cl 431
Formed: C-Cl in C#Cc1cc(Cl)no1 409, C-H in ethylene oxide, C1CO1 435
ΔH = 909 - 844 = 65 kJ/mol

C#Cc1cc(C=C)on1 + chlorine, ClCl → C#Cc1cc(Cl)on1 + vinyl chloride, C=CCl
Broken: C-C in C#Cc1cc(C=C)on1 522, Cl-Cl in chlorine, ClCl 242
Formed: C-Cl in C#Cc1cc(Cl)on1 415, C-Cl in vinyl chloride, C=CCl 396
ΔH = 764 - 811 = -47 kJ/mol

C#Cc1cc(C=O)on1 + chlorine, ClCl → hydrogen chloride, Cl + C#Cc1noc(C=O)c1Cl
Broken: H-C in C#Cc1cc(C=O)on1 516, Cl-Cl in chlorine, ClCl 242
Formed: H-Cl in hydrogen chloride, Cl 431, C-Cl in C#Cc1noc(C=O)c1Cl 423
ΔH = 758 - 854 = -96 kJ/mol